**Computed geometry of CC(=O)/C=C/c1cccs1, C8H8OS (isolated molecules, Å, at the energy minimum)**

Rotational constants (GHz): 3.464, 0.528, 0.459

18
C8H8OS
C -0.7096 0.6841 0.6753
H -1.5213 2.9992 2.0255
S 2.2159 -0.5279 0.1511
H -1.3396 -0.3304 -1.0251
C -0.4938 -0.1182 -0.3797
C 0.7573 -0.7376 -0.7460
C 2.3036 -2.0264 -1.9211
H 0.0880 0.9402 1.3635
C -2.0582 1.2436 0.9316
H 0.1792 -1.8252 -2.5152
H -1.8771 1.6048 3.0321
C 0.9673 -1.5648 -1.8246
H -3.2121 2.4786 2.2376
O -3.0066 0.9927 0.2132
H 2.6656 -2.6838 -2.6958
C -2.1863 2.1410 2.1339
H 4.1372 -1.7277 -0.7424
C 3.0906 -1.5421 -0.9140